Reaction thermochemistry, computed (isolated molecules, 298.15 K, ±3 to 5 kJ/mol)

| reaction | type | ΔH (kJ/mol) | Gibbs energy of reaction (kJ/mol) |
| --- | --- | --- | --- |
| CC(=O)CC(CO)NC(=O)CCl + hydrogen chloride, Cl ⇌ CC(=O)CC(CO)NC(C)=O + chlorine, ClCl | reverse of the chlorination of a saturated carbon | 108.8 | 107.9 |
| CC(=O)CC(C=O)NC(C)=O + hydrogen, [H][H] ⇌ CC(=O)CC(CO)NC(C)=O | reverse of the loss of hydrogen from the alcohol | -73.1 | -33.3 |
| CC(=O)NC(CO)CC(C)(O)C#N ⇌ CC(=O)CC(CO)NC(C)=O + hydrogen cyanide, C#N | reverse of the addition of hydrogen cyanide to the carbonyl group | 43.1 | -6.7 |
| CC(=O)NC(CO)CC(C)O ⇌ CC(=O)CC(CO)NC(C)=O + hydrogen, [H][H] | reverse of the hydrogenation of the C=O bond | 57.6 | 19.6 |
| CCOC1(C(N)C(=O)Nc2cc(C(=O)OC)nnc2[N+](=O)[O-])CCCS1 + water, O ⇌ CCOC1(C(N)C(=O)Nc2cnnc(C(=O)OC)c2)CCCS1 + nitric acid, O[N+](=O)[O-] | reverse of the nitration of the aromatic ring with nitric acid | 103.6 | 93.4 |
| CCOC1(C(N)C(=O)Nc2cnnc(C(=O)OC)c2)CCCS1=O + water, O ⇌ CCOC1(C(N)C(=O)Nc2cnnc(C(=O)OC)c2)CCCS1 + hydrogen peroxide, OO | reverse of the oxidation of the sulfur atom with hydrogen peroxide | 206.4 | 197.4 |
| CCOC1(C(N)C(=O)Nc2cnnc(C(=O)OC)c2[N+](=O)[O-])CCCS1 + water, O ⇌ CCOC1(C(N)C(=O)Nc2cnnc(C(=O)OC)c2)CCCS1 + nitric acid, O[N+](=O)[O-] | reverse of the nitration of the aromatic ring with nitric acid | 77.0 | 65.6 |
| CCOC1(C(C)N)CCCS1 + COC(=O)c1cc(NC=O)cnn1 ⇌ CCOC1(C(N)C(=O)Nc2cnnc(C(=O)OC)c2)CCCS1 + methane, C | reverse of the exchange of groups with methane | -52.8 | -37.9 |
| C1CCC2COCCC2C1 + carbon dioxide, O=C=O ⇌ O=C(O)C1CC2CCCCC2CO1 | reverse of the loss of carbon dioxide | 22.0 | 67.0 |
| CC1CC2CCCCC2CO1 + formic acid, O=CO ⇌ O=C(O)C1CC2CCCCC2CO1 + methane, C | reverse of the exchange of groups with methane | -27.2 | -18.8 |
| O=C(O)C1CC2CCC(Cl)CC2CO1 + hydrogen chloride, Cl ⇌ O=C(O)C1CC2CCCCC2CO1 + chlorine, ClCl | reverse of the chlorination of a saturated carbon | 132.5 | 129.9 |
| O=C(O)C1CC2CCCCC2C(Cl)O1 + hydrogen chloride, Cl ⇌ O=C(O)C1CC2CCCCC2CO1 + chlorine, ClCl | reverse of the chlorination of a saturated carbon | 113.2 | 109.0 |